## Calculated proton affinities of CNc1cc[nH]n1 (gas phase, 298.15 K, machine-learned potential, ±0.019 eV)

ion formed,atom,proton affinity (eV)
CNc1cc[nH][nH+]1,N,9.732
C[NH2+]c1cc[nH]n1,N,9.481